Calculated conformers (isolated molecules, atoms numbered as in the SMILES, hydrogens last, machine-learned potential, ±0.1 kcal/mol)

CS[C@H]1C[C@H](C=O)OC1=O

conformer: shape | energy above the lowest (kcal/mol)
- 1: C1-S2-C3-C4 -175°; C4-C5-C6-O7 37° | 0.00
- 2: C1-S2-C3-C4 171°; C4-C5-C6-O7 34° | 1.12
- 3: C1-S2-C3-C4 -71°; C4-C5-C6-O7 34° | 1.74
- 4: C1-S2-C3-C4 -174°; C4-C5-C6-O7 -107° | 1.97
- 5: C1-S2-C3-C4 -66°; C4-C5-C6-O7 93° | 2.60

CS[C@H]1C[C@@H](C=O)OC1=O

- 1: C1-S2-C3-C4 -173°; C4-C5-C6-O7 -58° | 0.00
- 2: C1-S2-C3-C4 173°; C4-C5-C6-O7 -90° | 2.03
- 3: C1-S2-C3-C4 -71°; C4-C5-C6-O7 -90° | 2.55
- 4: C1-S2-C3-C4 -171°; C4-C5-C6-O7 125° | 3.30